# Computed bond lengths and angles (isolated molecules, atoms numbered as in the SMILES, hydrogens last)

## C1CC[C@@H]2C[C@@H]3CC[C@@H]3CC[C@H]2C1

{"bond": "C1-C2", "length_angstrom": 1.522}
{"bond": "C2-C3", "length_angstrom": 1.522}
{"bond": "C3-C4", "length_angstrom": 1.530}
{"bond": "C4-C5", "length_angstrom": 1.531}
{"bond": "C5-C6", "length_angstrom": 1.518}
{"bond": "C6-C7", "length_angstrom": 1.548}
{"bond": "C7-C8", "length_angstrom": 1.544}
{"bond": "C8-C9", "length_angstrom": 1.546}
{"bond": "C9-C10", "length_angstrom": 1.516}
{"bond": "C10-C11", "length_angstrom": 1.529}
{"bond": "C11-C12", "length_angstrom": 1.530}
{"bond": "C12-C13", "length_angstrom": 1.530}
{"bond": "C13-C1", "length_angstrom": 1.523}
{"bond": "C12-C4", "length_angstrom": 1.536}
{"bond": "C9-C6", "length_angstrom": 1.555}

{"angle": "C2-C1-C13", "value_degrees": 110.6}
{"angle": "C1-C2-C3", "value_degrees": 110.6}
{"angle": "C2-C3-C4", "value_degrees": 112.6}
{"angle": "C3-C4-C5", "value_degrees": 109.8}
{"angle": "C3-C4-C12", "value_degrees": 110.1}
{"angle": "C5-C4-C12", "value_degrees": 114.4}
{"angle": "C4-C5-C6", "value_degrees": 114.3}
{"angle": "C5-C6-C7", "value_degrees": 114.2}
{"angle": "C5-C6-C9", "value_degrees": 115.5}
{"angle": "C7-C6-C9", "value_degrees": 88.4}
{"angle": "C6-C7-C8", "value_degrees": 89.3}
{"angle": "C7-C8-C9", "value_degrees": 88.9}
{"angle": "C8-C9-C10", "value_degrees": 118.4}
{"angle": "C8-C9-C6", "value_degrees": 89.0}

## CC(=O)N[C@@H]1NC[C@@H]2C[C@@H](N(C)C)C[C@@]23C[C@H](N(C)C)C[C@@H]13

{"bond": "C1-C2", "length_angstrom": 1.509}
{"bond": "C2=O3", "length_angstrom": 1.222}
{"bond": "C2-N4", "length_angstrom": 1.356}
{"bond": "N4-C5", "length_angstrom": 1.467}
{"bond": "C5-N6", "length_angstrom": 1.445}
{"bond": "N6-C7", "length_angstrom": 1.454}
{"bond": "C7-C8", "length_angstrom": 1.525}
{"bond": "C8-C9", "length_angstrom": 1.527}
{"bond": "C9-C10", "length_angstrom": 1.531}
{"bond": "C10-N11", "length_angstrom": 1.459}
{"bond": "N11-C12", "length_angstrom": 1.454}
{"bond": "N11-C13", "length_angstrom": 1.453}
{"bond": "C10-C14", "length_angstrom": 1.540}
{"bond": "C14-C15", "length_angstrom": 1.549}
{"bond": "C15-C16", "length_angstrom": 1.534}
{"bond": "C16-C17", "length_angstrom": 1.526}
{"bond": "C17-N18", "length_angstrom": 1.460}
{"bond": "N18-C19", "length_angstrom": 1.454}
{"bond": "N18-C20", "length_angstrom": 1.454}
{"bond": "C17-C21", "length_angstrom": 1.539}
{"bond": "C21-C22", "length_angstrom": 1.543}
{"bond": "C22-C5", "length_angstrom": 1.524}
{"bond": "C15-C8", "length_angstrom": 1.548}
{"bond": "C22-C15", "length_angstrom": 1.547}

{"angle": "C1-C2-O3", "value_degrees": 122.0}
{"angle": "C1-C2-N4", "value_degrees": 116.0}
{"angle": "O3-C2-N4", "value_degrees": 121.9}
{"angle": "C2-N4-C5", "value_degrees": 120.8}
{"angle": "N4-C5-N6", "value_degrees": 113.7}
{"angle": "N4-C5-C22", "value_degrees": 110.3}
{"angle": "N6-C5-C22", "value_degrees": 109.5}
{"angle": "C5-N6-C7", "value_degrees": 112.2}
{"angle": "N6-C7-C8", "value_degrees": 110.0}
{"angle": "C7-C8-C9", "value_degrees": 111.3}
{"angle": "C7-C8-C15", "value_degrees": 112.6}
{"angle": "C9-C8-C15", "value_degrees": 103.5}
{"angle": "C8-C9-C10", "value_degrees": 104.5}
{"angle": "C9-C10-N11", "value_degrees": 113.3}

## CC(=O)N[C@@H]1NC[C@@H]2C[C@H](N(C)C)C[C@@]23C[C@H](N(C)C)C[C@@H]13

{"bond": "C1-C2", "length_angstrom": 1.509}
{"bond": "C2=O3", "length_angstrom": 1.222}
{"bond": "C2-N4", "length_angstrom": 1.355}
{"bond": "N4-C5", "length_angstrom": 1.467}
{"bond": "C5-N6", "length_angstrom": 1.445}
{"bond": "N6-C7", "length_angstrom": 1.454}
{"bond": "C7-C8", "length_angstrom": 1.524}
{"bond": "C8-C9", "length_angstrom": 1.542}
{"bond": "C9-C10", "length_angstrom": 1.546}
{"bond": "C10-N11", "length_angstrom": 1.459}
{"bond": "N11-C12", "length_angstrom": 1.454}
{"bond": "N11-C13", "length_angstrom": 1.454}
{"bond": "C10-C14", "length_angstrom": 1.531}
{"bond": "C14-C15", "length_angstrom": 1.529}
{"bond": "C15-C16", "length_angstrom": 1.534}
{"bond": "C16-C17", "length_angstrom": 1.529}
{"bond": "C17-N18", "length_angstrom": 1.461}
{"bond": "N18-C19", "length_angstrom": 1.454}
{"bond": "N18-C20", "length_angstrom": 1.454}
{"bond": "C17-C21", "length_angstrom": 1.541}
{"bond": "C21-C22", "length_angstrom": 1.541}
{"bond": "C22-C5", "length_angstrom": 1.525}
{"bond": "C15-C8", "length_angstrom": 1.544}
{"bond": "C22-C15", "length_angstrom": 1.541}

{"angle": "C1-C2-O3", "value_degrees": 121.9}
{"angle": "C1-C2-N4", "value_degrees": 116.2}
{"angle": "O3-C2-N4", "value_degrees": 121.9}
{"angle": "C2-N4-C5", "value_degrees": 120.8}
{"angle": "N4-C5-N6", "value_degrees": 113.8}
{"angle": "N4-C5-C22", "value_degrees": 110.1}
{"angle": "N6-C5-C22", "value_degrees": 109.8}
{"angle": "C5-N6-C7", "value_degrees": 112.6}
{"angle": "N6-C7-C8", "value_degrees": 109.8}
{"angle": "C7-C8-C9", "value_degrees": 111.2}
{"angle": "C7-C8-C15", "value_degrees": 110.8}
{"angle": "C9-C8-C15", "value_degrees": 104.6}
{"angle": "C8-C9-C10", "value_degrees": 107.1}
{"angle": "C9-C10-N11", "value_degrees": 112.5}

## C=CC[C@@H]1CC[C@H](c2ccc(OC)cc2)C1=O

{"bond": "C1=C2", "length_angstrom": 1.332}
{"bond": "C2-C3", "length_angstrom": 1.495}
{"bond": "C3-C4", "length_angstrom": 1.526}
{"bond": "C4-C5", "length_angstrom": 1.527}
{"bond": "C5-C6", "length_angstrom": 1.535}
{"bond": "C6-C7", "length_angstrom": 1.529}
{"bond": "C7-C8", "length_angstrom": 1.517}
{"bond": "C8:C9", "length_angstrom": 1.387}
{"bond": "C9:C10", "length_angstrom": 1.398}
{"bond": "C10:C11", "length_angstrom": 1.389}
{"bond": "C11-O12", "length_angstrom": 1.360}
{"bond": "O12-C13", "length_angstrom": 1.413}
{"bond": "C11:C14", "length_angstrom": 1.397}
{"bond": "C14:C15", "length_angstrom": 1.381}
{"bond": "C7-C16", "length_angstrom": 1.536}
{"bond": "C16=O17", "length_angstrom": 1.206}
{"bond": "C16-C4", "length_angstrom": 1.525}
{"bond": "C15:C8", "length_angstrom": 1.402}

{"angle": "C1-C2-C3", "value_degrees": 124.6}
{"angle": "C2-C3-C4", "value_degrees": 111.8}
{"angle": "C3-C4-C5", "value_degrees": 116.2}
{"angle": "C3-C4-C16", "value_degrees": 112.2}
{"angle": "C5-C4-C16", "value_degrees": 104.2}
{"angle": "C4-C5-C6", "value_degrees": 103.9}
{"angle": "C5-C6-C7", "value_degrees": 104.8}
{"angle": "C6-C7-C8", "value_degrees": 115.9}
{"angle": "C6-C7-C16", "value_degrees": 102.8}
{"angle": "C8-C7-C16", "value_degrees": 108.6}
{"angle": "C7-C8-C9", "value_degrees": 123.4}
{"angle": "C7-C8-C15", "value_degrees": 118.7}
{"angle": "C9-C8-C15", "value_degrees": 117.9}
{"angle": "C8-C9-C10", "value_degrees": 121.6}

## CSc1cccc(N[C@@H](c2ccccc2)C(C)C)c1

{"bond": "C1-S2", "length_angstrom": 1.797}
{"bond": "S2-C3", "length_angstrom": 1.759}
{"bond": "C3:C4", "length_angstrom": 1.395}
{"bond": "C4:C5", "length_angstrom": 1.389}
{"bond": "C5:C6", "length_angstrom": 1.387}
{"bond": "C6:C7", "length_angstrom": 1.399}
{"bond": "C7-N8", "length_angstrom": 1.394}
{"bond": "N8-C9", "length_angstrom": 1.453}
{"bond": "C9-C10", "length_angstrom": 1.516}
{"bond": "C10:C11", "length_angstrom": 1.395}
{"bond": "C11:C12", "length_angstrom": 1.391}
{"bond": "C12:C13", "length_angstrom": 1.391}
{"bond": "C13:C14", "length_angstrom": 1.391}
{"bond": "C14:C15", "length_angstrom": 1.391}
{"bond": "C9-C16", "length_angstrom": 1.543}
{"bond": "C16-C17", "length_angstrom": 1.522}
{"bond": "C16-C18", "length_angstrom": 1.525}
{"bond": "C7:C19", "length_angstrom": 1.398}
{"bond": "C19:C3", "length_angstrom": 1.394}
{"bond": "C15:C10", "length_angstrom": 1.394}

{"angle": "C1-S2-C3", "value_degrees": 102.7}
{"angle": "S2-C3-C4", "value_degrees": 116.9}
{"angle": "S2-C3-C19", "value_degrees": 122.8}
{"angle": "C4-C3-C19", "value_degrees": 120.3}
{"angle": "C3-C4-C5", "value_degrees": 119.1}
{"angle": "C4-C5-C6", "value_degrees": 121.1}
{"angle": "C5-C6-C7", "value_degrees": 120.0}
{"angle": "C6-C7-N8", "value_degrees": 119.2}
{"angle": "C6-C7-C19", "value_degrees": 119.2}
{"angle": "N8-C7-C19", "value_degrees": 121.6}
{"angle": "C7-N8-C9", "value_degrees": 120.9}
{"angle": "N8-C9-C10", "value_degrees": 111.7}
{"angle": "N8-C9-C16", "value_degrees": 108.3}
{"angle": "C10-C9-C16", "value_degrees": 112.6}

## CP(C)[C@@H](N)Cc1ccco1

{"bond": "C1-P2", "length_angstrom": 1.833}
{"bond": "P2-C3", "length_angstrom": 1.839}
{"bond": "P2-C4", "length_angstrom": 1.856}
{"bond": "C4-N5", "length_angstrom": 1.460}
{"bond": "C4-C6", "length_angstrom": 1.540}
{"bond": "C6-C7", "length_angstrom": 1.483}
{"bond": "C7:C8", "length_angstrom": 1.358}
{"bond": "C8:C9", "length_angstrom": 1.434}
{"bond": "C9:C10", "length_angstrom": 1.353}
{"bond": "C10:O11", "length_angstrom": 1.362}
{"bond": "O11:C7", "length_angstrom": 1.365}

{"angle": "C1-P2-C3", "value_degrees": 99.0}
{"angle": "C1-P2-C4", "value_degrees": 98.6}
{"angle": "C3-P2-C4", "value_degrees": 99.9}
{"angle": "P2-C4-N5", "value_degrees": 106.9}
{"angle": "P2-C4-C6", "value_degrees": 111.2}
{"angle": "N5-C4-C6", "value_degrees": 114.2}
{"angle": "C4-C6-C7", "value_degrees": 112.0}
{"angle": "C6-C7-C8", "value_degrees": 133.8}
{"angle": "C6-C7-O11", "value_degrees": 116.3}
{"angle": "C8-C7-O11", "value_degrees": 109.8}
{"angle": "C7-C8-C9", "value_degrees": 106.6}
{"angle": "C8-C9-C10", "value_degrees": 105.9}
{"angle": "C9-C10-O11", "value_degrees": 110.6}
{"angle": "C10-O11-C7", "value_degrees": 107.1}